## Calculated isomers (isolated molecules, 298.15 K)

### C3H9O2P (±0.3 kcal/mol)

isomer: ΔH relative to the lowest isomer listed (kcal/mol)
- COC[P@@H]OC: 50.1
- CP(C)(=O)CO: 0.0
- OCC[P@@H]CO: 44.1
- CP(C)COO: 92.6

### C14H23N3O (±0.3 kcal/mol)

- NC[C@@H]1CCC[C@@H]1NCCOCc1cccnc1: 2.2
- NC[C@@H]1CCC[C@H]1NCCOCc1cccnc1: 0.0

### C8H7NO (±0.5 kcal/mol)

- N#Cc1cocc1C1CC1: 22.9
- C=Cc1ccc(C=O)cn1: 0.0

### C16H10N2 (±0.3 kcal/mol)

- N#C/C=C/c1cccc(-c2ccc(C#N)cc2)c1: 0.6
- N#C/C=C\c1cccc(-c2ccc(C#N)cc2)c1: 0.0

### C6H9BF2O3 (±0.2 kcal/mol)

- C=C[C@@H](O/C=C/C(F)F)B(O)O: 0.0
- C=C[C@@H](O/C=C\C(F)F)B(O)O: 0.4

### C7H10O (±0.18 kcal/mol)

- CC#C/C=C/CCO: 0.2
- CC#C/C=C\CCO: 0.0

### C10H17N (±0.2 kcal/mol)

- C/N=C(\CC1CCC1)C1CC1: 0.0
- C/N=C(/CC1CCC1)C1CC1: 1.1

### C8H13F3 (±0.5 kcal/mol)

- FC(F)[C@@H]1CCCC[C@H](F)C1: 1.5
- C[C@@H](CC(F)(F)F)C1CCC1: 7.8
- CC(C)(C)/C=C/CC(F)(F)F: 0.0
- C[C@@H](CCC(F)(F)F)C1CC1: 9.3
- CC(C)(CC(F)(F)F)C1CC1: 10.9